Calculated acidities (gas phase, 298.15 K, from a machine-learned potential, ±0.5 kcal/mol):

COC(=O)c1cccc(NC(=O)CS(C)(=O)=O)c1

| ion formed | atom | deprotonation enthalpy (kcal/mol) |
| --- | --- | --- |
| COC(=O)c1cccc([N-]C(=O)CS(C)(=O)=O)c1 | N | 333.2 |
| COC(=O)c1cccc(NC(=O)[CH-]S(C)(=O)=O)c1 | C | 334.7 |
| [CH2-]S(=O)(=O)CC(=O)Nc1cccc(C(=O)OC)c1 | C | 351.1 |

N#CC(CC(F)(F)F)C(F)F

| ion formed | atom | deprotonation enthalpy (kcal/mol) |
| --- | --- | --- |
| N#C[C-](CC(F)(F)F)C(F)F | C | 342.1 |

CCCNC(=O)C(N)N(C)C

| ion formed | atom | deprotonation enthalpy (kcal/mol) |
| --- | --- | --- |
| CCC[N-]C(=O)C(N)N(C)C | N | 356.5 |
| CCCNC(=O)[C-](N)N(C)C | C | 376.4 |
| CCCNC(=O)C([NH-])N(C)C | N | 377.1 |

NCNNc1ccsc1

| ion formed | atom | deprotonation enthalpy (kcal/mol) |
| --- | --- | --- |
| NCN[N-]c1ccsc1 | N | 359.2 |
| NC[N-]Nc1ccsc1 | N | 374.4 |
| [NH-]CNNc1ccsc1 | N | 378.3 |